## Conformers (calculated, isolated molecules, atoms numbered as in the SMILES, hydrogens last, machine-learned potential, ±0.1 kcal/mol)

### CC(=O)Nc1ccc(Cc2cccnc2)[nH]1

| conformer | shape | energy above the lowest (kcal/mol) |
| --- | --- | --- |
| 1 | C1-C2-N4-C5 -180°; C2-N4-C5-C6 180°; C7-C8-C9-C10 120°; C8-C9-C10-C11 -42°; hydrogen bond N16-H···O3 2.02 Å | 0.00 |
| 2 | C1-C2-N4-C5 178°; C2-N4-C5-C6 -180°; C7-C8-C9-C10 116°; C8-C9-C10-C11 -46°; hydrogen bond N16-H···O3 2.02 Å | 0.03 |
| 3 | C1-C2-N4-C5 -179°; C2-N4-C5-C6 179°; C7-C8-C9-C10 125°; C8-C9-C10-C11 103°; hydrogen bond N16-H···O3 2.01 Å | 0.44 |
| 4 | C1-C2-N4-C5 -179°; C2-N4-C5-C6 178°; C7-C8-C9-C10 -129°; C8-C9-C10-C11 -97°; hydrogen bond N16-H···O3 2.01 Å | 0.44 |
| 5 | C1-C2-N4-C5 179°; C2-N4-C5-C6 -178°; C7-C8-C9-C10 5°; C8-C9-C10-C11 86°; hydrogen bond N16-H···O3 2.02 Å | 0.56 |

### CC(=O)Nc1ccc(F)c(C(C)=O)c1

| conformer | shape | energy above the lowest (kcal/mol) |
| --- | --- | --- |
| 1 | C1-C2-N4-C5 178°; C2-N4-C5-C6 3°; C8-C10-C11-C12 0° | 0.00 |
| 2 | C1-C2-N4-C5 177°; C2-N4-C5-C6 -171°; C8-C10-C11-C12 12° | 2.10 |
| 3 | C1-C2-N4-C5 176°; C2-N4-C5-C6 -175°; C8-C10-C11-C12 160° | 3.36 |
| 4 | C1-C2-N4-C5 2°; C2-N4-C5-C6 -52°; C8-C10-C11-C12 -3° | 3.55 |
| 5 | C1-C2-N4-C5 0°; C2-N4-C5-C6 -180°; C8-C10-C11-C12 1° | 4.34 |

### CC(=O)Nc1ccc(F)c(Cl)c1

| conformer | shape | energy above the lowest (kcal/mol) |
| --- | --- | --- |
| 1 | C1-C2-N4-C5 177°; C2-N4-C5-C6 2° | 0.00 |
| 2 | C1-C2-N4-C5 -1°; C2-N4-C5-C6 -180° | 4.16 |

### CC(=O)Nc1ccc(F)c(S(=O)(=O)[C@@]2(C)CC(O)(O)C[C@@H]2Br)c1

| conformer | shape | energy above the lowest (kcal/mol) |
| --- | --- | --- |
| 1 | C1-C2-N4-C5 -178°; C2-N4-C5-C6 -3°; C8-C10-S11-O12 -32°; C10-S11-C14-C15 67°; C16-C17-O18-H35 96°; hydrogen bond O19-H···O12 1.94 Å | 0.00 |
| 2 | C1-C2-N4-C5 -179°; C2-N4-C5-C6 0°; C8-C10-S11-O12 166°; C10-S11-C14-C15 71°; C16-C17-O18-H35 21°; hydrogen bond O18-H···O12 1.92 Å | 0.05 |
| 3 | C1-C2-N4-C5 178°; C2-N4-C5-C6 2°; C8-C10-S11-O12 36°; C10-S11-C14-C15 56°; C16-C17-O18-H35 -178° | 1.76 |
| 4 | C1-C2-N4-C5 -177°; C2-N4-C5-C6 -3°; C8-C10-S11-O12 -34°; C10-S11-C14-C15 55°; C16-C17-O18-H35 -168° | 2.43 |